# Conformers, computed (gas phase, atoms numbered as in the SMILES, hydrogens last, from a machine-learned potential, ±0.1 kcal/mol)

## CCc1ccc(NC[C@H]2CC[C@H](NC(C)=O)S2)cc1

conformer	shape	relative energy (kcal/mol)
1	C1-C2-C3-C4 87°; C5-C6-N7-C8 -164°; C6-N7-C8-C9 179°; N7-C8-C9-C10 -175°; C11-C12-N13-C14 82°	0.00
2	C1-C2-C3-C4 -88°; C5-C6-N7-C8 -166°; C6-N7-C8-C9 179°; N7-C8-C9-C10 -176°; C11-C12-N13-C14 82°	0.00
3	C1-C2-C3-C4 -86°; C5-C6-N7-C8 -17°; C6-N7-C8-C9 -180°; N7-C8-C9-C10 -59°; C11-C12-N13-C14 83°	0.20
4	C1-C2-C3-C4 175°; C5-C6-N7-C8 -163°; C6-N7-C8-C9 -179°; N7-C8-C9-C10 -174°; C11-C12-N13-C14 83°	0.79
5	C1-C2-C3-C4 -160°; C5-C6-N7-C8 164°; C6-N7-C8-C9 180°; N7-C8-C9-C10 -60°; C11-C12-N13-C14 82°	1.02

## N#Cc1ccc(Cc2ccccc2)cc1

conformer	shape	relative energy (kcal/mol)
1	C5-C6-C7-C8 -45°; C6-C7-C8-C9 114°	0.00
2	C5-C6-C7-C8 -73°; C6-C7-C8-C9 -31°	0.27
3	C5-C6-C7-C8 81°; C6-C7-C8-C9 -170°	0.46